Geometry, calculated (isolated molecules, Å, at the energy minimum):

19
C5H12N2
H -1.3569 1.6627 0.6395
H 0.1420 0.8737 -2.3433
H -1.7570 -1.1270 1.8936
H 2.3741 -0.7746 1.2292
C -0.3513 0.1615 -1.6830
H -2.2874 1.3077 2.1037
C 1.7754 -0.3340 -0.6611
C -0.2466 -0.7448 0.5324
N 2.6463 -0.1601 0.4739
H 0.1940 -1.7278 0.6963
H 1.8251 -1.3892 -0.9660
H -0.4164 -0.8063 -2.1981
N 0.3911 0.0749 -0.4304
H 2.5607 0.7862 0.8219
H 2.1510 0.2670 -1.4881
H -1.3612 0.5123 -1.4896
C -2.0129 0.9369 1.1166
C -1.3364 -0.3917 1.2201
H -2.9333 0.8727 0.5323
SMILES: C/C=C\N(C)CN

18
C5H11NO
C 1.3097 -1.2369 -0.1770
C -0.0860 -0.8262 -2.1201
H 1.6716 -2.1088 -0.7152
H -2.1525 1.8484 1.2668
C -0.6887 0.0892 0.0212
N 0.0090 -0.8994 -0.6710
C -1.2946 1.6104 1.8946
H 1.2217 -1.4812 0.8824
H -1.1272 -0.6920 -2.4048
H -1.5980 0.3996 -0.4812
H 0.2682 -1.7625 -2.5467
H -0.7794 2.5430 2.1272
H -1.6719 1.2087 2.8362
O 2.2929 -0.2332 -0.3826
H 1.9922 0.5606 0.0672
H 0.5043 -0.0067 -2.5388
C -0.3868 0.6374 1.2070
H 0.5155 0.3498 1.7348
SMILES: C/C=C/N(C)CO

30
C12H17N
C 0.7904 -2.6229 0.4564
C -0.9819 -1.5897 -0.8014
H -0.5301 -4.0580 -0.3339
C -1.2915 4.9301 0.1969
H 1.9965 -4.7737 1.3098
C -0.8440 2.6040 1.0577
C 0.5777 1.9316 -1.2158
H -2.2631 4.8850 0.6862
N 0.1624 -1.4421 0.0698
H -1.7460 -2.1854 -0.3056
H 1.1205 1.6706 -2.1157
H -0.7181 -2.0806 -1.7481
H -1.4086 2.8562 1.9466
C -0.2831 1.3407 0.9384
C 0.4391 0.9903 -0.2026
C 1.0808 -5.0701 0.7992
H 0.4604 -5.6117 1.5150
H 1.4362 -0.5146 -1.3483
H -1.4179 5.4117 -0.7708
H -1.3946 -0.6069 -1.0159
H 1.3489 -5.7750 0.0113
H 1.6998 -2.4593 1.0251
C -0.6991 3.5573 0.0467
C 0.3682 -3.8766 0.2416
H 0.1341 3.9181 -1.8939
C 0.0189 3.2015 -1.0908
H 1.9379 -0.4307 0.3369
H -0.4159 0.6072 1.7225
H -0.6469 5.5669 0.8042
C 1.0688 -0.3737 -0.3214
SMILES: C/C=C/N(C)Cc1ccc(C)cc1

24
C9H13NS
H 1.9817 -1.4701 -1.0164
C -2.4925 1.2422 -2.4302
H 0.2431 -1.6697 -0.7211
C 1.5132 0.7240 0.2382
C 0.6145 -1.2367 3.3478
C -0.2576 0.9567 -1.3720
H -2.6107 1.2667 -3.5147
C -1.3027 0.4299 -2.0233
H 0.8961 -1.9284 4.1264
H -1.4872 -0.8548 3.8717
C 1.4872 -0.7911 2.3171
C -0.6317 -0.6910 3.2388
H -3.4132 0.8275 -2.0173
H -2.4017 2.2706 -2.0816
H -1.3032 -0.6198 -2.2868
C 0.8942 0.0848 1.4495
H 1.4446 1.8108 0.2975
C 0.9932 -1.1048 -1.2885
H 2.5724 0.4619 0.2342
S -0.7486 0.3562 1.8883
H 0.8347 -1.2859 -2.3502
H 2.5176 -1.1007 2.2172
N 0.9317 0.3163 -1.0318
H -0.2750 2.0056 -1.0928
SMILES: C/C=C/N(C)Cc1cccs1

24
C6H14BNO2
C -0.4386 -1.5354 -0.9701
H -3.4054 1.3800 1.8559
C 1.9036 -0.9045 -1.1762
C 0.7711 -0.4891 0.8975
N 0.7907 -1.2243 -0.2761
H -0.8645 -0.6778 -1.5068
O 2.4750 0.7429 -3.0209
H -1.9035 2.2439 1.5182
C -0.2352 0.0429 1.6221
B 1.8026 0.5277 -1.8581
H 1.7719 -0.3564 1.2951
H 2.3880 1.6515 -3.3185
O 1.0869 1.5485 -1.3105
H 0.0893 0.4771 2.5616
H -2.1985 -0.7799 1.8614
H 2.8338 -0.9539 -0.6012
H -1.1748 -1.9105 -0.2651
C -1.7225 0.0883 1.3953
C -2.3251 1.3568 1.9906
H 1.9794 -1.6905 -1.9288
H -2.1176 1.4189 3.0590
H 0.6901 1.3184 -0.4623
H -1.9655 0.0432 0.3368
H -0.2314 -2.3178 -1.6990
SMILES: CC/C=C\N(C)CB(O)O

32
C10H21N
N 0.6210 -0.7461 -0.0648
C -1.1082 1.3462 -1.2885
H -3.2683 -0.2083 -0.7004
H 2.4116 2.2183 3.5102
C 0.8153 -2.0160 0.6178
H 0.9326 1.6888 4.3098
C 2.0846 0.7311 1.2023
C 1.4457 0.5365 2.5423
H 1.5277 -2.6626 0.0895
C -2.3135 -0.7272 -0.6057
H -0.3734 1.7871 -1.9651
H -1.9696 -0.6273 0.4240
H -2.4840 -1.7859 -0.8123
H -1.0322 0.0684 -3.7156
H 1.1886 -1.8485 1.6233
C 1.6657 0.1836 0.0539
H -2.7093 0.1527 -3.1743
H -1.8819 -1.4047 -3.2331
H -0.1377 -2.5387 0.6908
H 2.1396 0.4792 -0.8792
H -0.7688 1.5107 -0.2663
H 0.4324 0.1562 2.3953
C -1.7532 -0.3445 -3.0079
C 1.4051 1.8359 3.3396
H 2.9328 1.4029 1.1465
H 0.8455 2.6001 2.8012
H 0.7594 -0.4907 -2.1432
C 0.0513 -0.8732 -1.3971
H 1.9825 -0.2210 3.1222
H -2.0533 1.8731 -1.4273
C -1.2864 -0.1425 -1.5697
H -0.1016 -1.9336 -1.6181
SMILES: CC/C=C\N(C)CC(C)(C)C